Reaction enthalpies from bond strengths, calculated (gas phase, 298.15 K, bond dissociation enthalpies in kJ/mol, from a machine-learned potential, ±2 kJ/mol)

COC(=O)C1CC(Br)C(=O)O1 + chloromethane, CCl → methyl acetate, COC(C)=O + O=C1OC(Cl)CC1Br
Broken: C-C in COC(=O)C1CC(Br)C(=O)O1 372, C-Cl in chloromethane, CCl 350
Formed: C-C in methyl acetate, COC(C)=O 395, C-Cl in O=C1OC(Cl)CC1Br 346
ΔH = 722 - 741 = -19 kJ/mol